Isomers (calculated, gas phase, 298.15 K)

**C12H11N3OS (±3 kJ/mol)**

| isomer | enthalpy above the lowest of these (kJ/mol) |
| --- | --- |
| Cc1nccc(C(N)=O)c1Sc1ccccn1 | 0 |
| O=C(Nc1ccccc1)n1cnc2c1CCS2 | 35 |
| C=Cc1cnc(Cc2ccc(C(N)=O)s2)cn1 | 72 |
| Nc1cccn1[C@H](O)c1cccc2csnc12 | 85 |
| Oc1cnsc1/N=C/N1CCc2ccccc21 | 94 |
| S=C(NOc1ccccc1)Nc1ccncc1 | 214 |
| O/N=C/c1cccc(C/C=C/c2cnns2)c1 | 322 |

**C11H11ClO2 (±1 kJ/mol)**

| isomer | enthalpy above the lowest of these (kJ/mol) |
| --- | --- |
| O=C[C@H](C[C@H]1CO1)c1ccc(Cl)cc1 | 0 |
| O=C[C@H](C[C@@H]1CO1)c1ccc(Cl)cc1 | 1 |

**C12H18BN3O8 (±1.4 kJ/mol)**

| isomer | enthalpy above the lowest of these (kJ/mol) |
| --- | --- |
| O=C[C@H]1[C@H]2[C@@H](CC[C@H](C(=O)O)N2B(O)O)CCN1/C(=N\O)C(=O)O | 0 |
| O=C[C@H]1[C@H]2[C@@H](CC[C@H](C(=O)O)N2B(O)O)CCN1/C(=N/O)C(=O)O | 5 |
| O=C[C@H]1[C@H]2[C@H](CC[C@H](C(=O)O)N2B(O)O)CCN1/C(=N/O)C(=O)O | 12 |
| O=C[C@H]1[C@@H]2[C@H](CC[C@@H](C(=O)O)N2B(O)O)CCN1/C(=N/O)C(=O)O | 28 |

**C7H10OS2 (±1.9 kJ/mol)**

| isomer | enthalpy above the lowest of these (kJ/mol) |
| --- | --- |
| C=C/C=C(\SC)C(=O)SC | 0 |
| COCc1ccc(SC)s1 | 0 |
| C#CCSSCCC(C)=O | 76 |
| C#CCCSSCC(C)=O | 78 |
| CC#CCSSC[C@H]1CO1 | 183 |
| C#CCCSSC[C@H]1CO1 | 196 |